## Computed bond dissociation enthalpy by substituent (isolated molecules, 298.15 K, from a machine-learned potential, ±0.02 eV)

substituent: molecule | product | bond dissociation enthalpy (eV)
H: C=CC[SiH2]OC | [CH2]O[SiH2]CC=C + [H] | 4.191
4-methylphenyl: C=CC[SiH2]OCc1ccc(C)cc1 | C=CC[SiH2]O[CH]c1ccc(C)cc1 + [H] | 3.666
dimethylphosphino: C=CC[SiH2]OCP(C)C | C=CC[SiH2]O[CH]P(C)C + [H] | 4.027
carbamoyl: C=CC[SiH2]OCC(N)=O | C=CC[SiH2]O[CH]C(N)=O + [H] | 3.793
methylthio: C=CC[SiH2]OCSC | C=CC[SiH2]O[CH]SC + [H] | 4.047
methoxymethyl: C=CC[SiH2]OCCOC | C=CC[SiH2]O[CH]COC + [H] | 4.173
dihydroxyboryl: C=CC[SiH2]OCB(O)O | C=CC[SiH2]O[CH]B(O)O + [H] | 3.853
silyl: C=CC[SiH2]OC[SiH3] | C=CC[SiH2]O[CH][SiH3] + [H] | 3.931
trifluoromethyl: C=CC[SiH2]OCC(F)(F)F | C=CC[SiH2]O[CH]C(F)(F)F + [H] | 4.208

acetoxy: CC(=O)OCC(=O)NC[SiH3] | CC(=O)OCC([NH])=O + [CH2][SiH3] | 3.974
2-thienyl: O=C(Cc1cccs1)NC[SiH3] | [NH]C(=O)Cc1cccs1 + [CH2][SiH3] | 3.990
formyl: O=CCC(=O)NC[SiH3] | [NH]C(=O)CC=O + [CH2][SiH3] | 4.020
mercapto: O=C(CS)NC[SiH3] | [NH]C(=O)CS + [CH2][SiH3] | 3.991
H: CC(=O)NC[SiH3] | CC([NH])=O + [CH2][SiH3] | 3.894
bromo: O=C(CBr)NC[SiH3] | [NH]C(=O)CBr + [CH2][SiH3] | 4.024

H: NC(=S)Nc1ccc(C(F)(F)F)cc1 | [NH]C(=S)Nc1ccc(C(F)(F)F)cc1 + [H] | 4.162
methoxymethyl: COCNC(=S)Nc1ccc(C(F)(F)F)cc1 | COC[N]C(=S)Nc1ccc(C(F)(F)F)cc1 + [H] | 4.285
cyclopropyl: FC(F)(F)c1ccc(NC(=S)NC2CC2)cc1 | FC(F)(F)c1ccc(NC(=S)[N]C2CC2)cc1 + [H] | 4.023
methylsulfonyl: CS(=O)(=O)NC(=S)Nc1ccc(C(F)(F)F)cc1 | CS(=O)(=O)[N]C(=S)Nc1ccc(C(F)(F)F)cc1 + [H] | 4.024
hydroxymethyl: OCNC(=S)Nc1ccc(C(F)(F)F)cc1 | OC[N]C(=S)Nc1ccc(C(F)(F)F)cc1 + [H] | 4.394
acetyl: CC(=O)NC(=S)Nc1ccc(C(F)(F)F)cc1 | CC(=O)[N]C(=S)Nc1ccc(C(F)(F)F)cc1 + [H] | 4.067
cyclobutyl: FC(F)(F)c1ccc(NC(=S)NC2CCC2)cc1 | FC(F)(F)c1ccc(NC(=S)[N]C2CCC2)cc1 + [H] | 4.173
methoxy: CONC(=S)Nc1ccc(C(F)(F)F)cc1 | CO[N]C(=S)Nc1ccc(C(F)(F)F)cc1 + [H] | 3.591